## Computed conformers of N#C[C@](N)(CC=O)C1CCC1 (isolated molecules, atoms numbered as in the SMILES, hydrogens last, from a machine-learned potential, ±0.1 kcal/mol)

| conformer | shape | energy above the lowest (kcal/mol) |
| --- | --- | --- |
| 1 | C2-C3-N4-H12 -58°; C2-C3-C5-C6 63°; C3-C5-C6-O7 6°; C2-C3-C8-C9 -176°; hydrogen bond N4-H···O7 2.19 Å | 0.00 |
| 2 | C2-C3-N4-H12 175°; C2-C3-C5-C6 175°; C3-C5-C6-O7 -4°; C2-C3-C8-C9 53°; hydrogen bond N4-H···O7 2.26 Å | 0.41 |
| 3 | C2-C3-N4-H12 -55°; C2-C3-C5-C6 -57°; C3-C5-C6-O7 -126°; C2-C3-C8-C9 50° | 0.78 |
| 4 | C2-C3-N4-H12 -175°; C2-C3-C5-C6 177°; C3-C5-C6-O7 -5°; C2-C3-C8-C9 56°; hydrogen bond N4-H···O7 2.30 Å | 1.44 |
| 5 | C2-C3-N4-H12 66°; C2-C3-C5-C6 55°; C3-C5-C6-O7 -149°; C2-C3-C8-C9 52° | 1.99 |